Bond dissociation enthalpies (calculated, gas phase, 298.15 K, machine-learned potential, ±2 kJ/mol):

**O=C(O)C=CCF**

bond: radicals formed, bond dissociation enthalpy (kJ/mol)
C-H: O=C(O)[C]=CCF + [H] (hydrogen atom), 476
C-H: O=C(O)C=[C]CF + [H] (hydrogen atom), 466
O-H: [O]C(=O)C=CCF + [H] (hydrogen atom), 460
C-O: O=[C]C=CCF + [OH] (hydroxyl radical), 457
C-C: O=[C]O + [CH]=CCF, 442
C-C: [CH]=CC(=O)O + [CH2]F, 435
C-F: [CH2]C=CC(=O)O + [F] (fluorine atom), 398
C-H: O=C(O)C=C[CH]F + [H] (hydrogen atom), 343

**CS(=O)(=O)C=CCO**

C-H: CS(=O)(=O)[C]=CCO + [H] (hydrogen atom), 461
O-H: CS(=O)(=O)C=CC[O] + [H] (hydrogen atom), 444
C-H: CS(=O)(=O)C=[C]CO + [H] (hydrogen atom), 443
C-H: [CH2]S(=O)(=O)C=CCO + [H] (hydrogen atom), 436
C-C: [CH]=CS(C)(=O)=O + [CH2]O, 414
C-S: C[S](=O)=O + [CH]=CCO, 343
C-O: [CH2]C=CS(C)(=O)=O + [OH] (hydroxyl radical), 334
C-H: CS(=O)(=O)C=C[CH]O + [H] (hydrogen atom), 313
C-S: [CH3] (methyl radical) + O=[S](=O)C=CCO, 302

**O=C(CCCO)C(O)c1ccc(Cl)cc1**

C-H: O=C(CCCO)C(O)c1c[c]c(Cl)cc1 + [H] (hydrogen atom), 480
C-H: O=C(CCCO)C(O)c1[c]cc(Cl)cc1 + [H] (hydrogen atom), 472
O-H: [O]C(C(=O)CCCO)c1ccc(Cl)cc1 + [H] (hydrogen atom), 450
O-H: [O]CCCC(=O)C(O)c1ccc(Cl)cc1 + [H] (hydrogen atom), 441
C-H: O=C(C[CH]CO)C(O)c1ccc(Cl)cc1 + [H] (hydrogen atom), 419
C-Cl: O=C(CCCO)C(O)c1cc[c]cc1 + [Cl] (chlorine atom), 406
C-O: [CH2]CCC(=O)C(O)c1ccc(Cl)cc1 + [OH] (hydroxyl radical), 400
C-H: O=C(CC[CH]O)C(O)c1ccc(Cl)cc1 + [H] (hydrogen atom), 396
C-H: O=C([CH]CCO)C(O)c1ccc(Cl)cc1 + [H] (hydrogen atom), 385
C-C: O=[C]C(O)c1ccc(Cl)cc1 + [CH2]CCO, 376
C-C: [CH2]CC(=O)C(O)c1ccc(Cl)cc1 + [CH2]O, 370
C-C: [CH2]C(=O)C(O)c1ccc(Cl)cc1 + [CH2]CO, 359
C-C: O=C([CH]O)CCCO + Clc1cc[c]cc1, 358
C-O: O=C([CH]c1ccc(Cl)cc1)CCCO + [OH] (hydroxyl radical), 343
C-H: O=C(CCCO)[C](O)c1ccc(Cl)cc1 + [H] (hydrogen atom), 319
C-C: O=[C]CCCO + O[CH]c1ccc(Cl)cc1, 297

**COP(=O)(OC)OCc1cccs1**

C-H: COP(=O)(OC)OCc1cc[c]s1 + [H] (hydrogen atom), 492
C-H: COP(=O)(OC)OCc1[c]ccs1 + [H] (hydrogen atom), 488
C-H: COP(=O)(OC)OCc1c[c]cs1 + [H] (hydrogen atom), 484
O-P: CO[P](=O)OC + [O]Cc1cccs1, 479
O-P: C[O] (methoxy radical) + CO[P](=O)OCc1cccs1, 474
C-C: [CH2]OP(=O)(OC)OC + [c]1cccs1, 453
C-H: [CH2]OP(=O)(OC)OCc1cccs1 + [H] (hydrogen atom), 420
C-O: [CH3] (methyl radical) + COP([O])(=O)OCc1cccs1, 383
C-H: COP(=O)(OC)O[CH]c1cccs1 + [H] (hydrogen atom), 360
C-O: COP([O])(=O)OC + [CH2]c1cccs1, 322

**COc1ccc2ccc(F)cc2n1**

C-F: COc1ccc2cc[c]cc2n1 + [F] (fluorine atom), 530
C-H: COc1ccc2ccc(F)[c]c2n1 + [H] (hydrogen atom), 491
C-H: COc1ccc2c[c]c(F)cc2n1 + [H] (hydrogen atom), 484
C-H: COc1[c]cc2ccc(F)cc2n1 + [H] (hydrogen atom), 481
C-H: COc1ccc2[c]cc(F)cc2n1 + [H] (hydrogen atom), 474
C-H: COc1c[c]c2ccc(F)cc2n1 + [H] (hydrogen atom), 473
C-O: C[O] (methoxy radical) + Fc1ccc2cc[c]nc2c1, 441
C-H: [CH2]Oc1ccc2ccc(F)cc2n1 + [H] (hydrogen atom), 413
C-O: [CH3] (methyl radical) + [O]c1ccc2ccc(F)cc2n1, 316

**C#CCC(=O)Cl**

C-H: [C]#CCC(=O)Cl + [H] (hydrogen atom), 561
C-C: [C]#C + [CH2]C(=O)Cl, 492
C-H: C#C[CH]C(=O)Cl + [H] (hydrogen atom), 357
C-Cl: C#CC[C]=O + [Cl] (chlorine atom), 350
C-C: C#C[CH2] + O=[C]Cl, 304

**C#Cc1nc(N(C)C)co1**

C-C: [C]#C + CN(C)c1co[c]n1, 599
C-H: [C]#Cc1nc(N(C)C)co1 + [H] (hydrogen atom), 523
C-H: C#Cc1nc(N(C)C)[c]o1 + [H] (hydrogen atom), 472
C-N: C#Cc1n[c]co1 + C[N]C, 435
C-H: C#Cc1nc(N([CH2])C)co1 + [H] (hydrogen atom), 387
C-N: C#Cc1nc([N]C)co1 + [CH3] (methyl radical), 292

**C#CCNS(=O)(=O)c1cccc(C=C)c1**

C-H: [C]#CCNS(=O)(=O)c1cccc(C=C)c1 + [H] (hydrogen atom), 559
C-C: [C]#C + [CH2]NS(=O)(=O)c1cccc(C=C)c1, 494
C-C: C#CCNS(=O)(=O)c1c[c]ccc1 + [CH]=C (vinyl radical), 487
C-H: C#CCNS(=O)(=O)c1[c]c(C=C)ccc1 + [H] (hydrogen atom), 480
C-H: C#CCNS(=O)(=O)c1[c]ccc(C=C)c1 + [H] (hydrogen atom), 479
C-H: C#CCNS(=O)(=O)c1c[c]cc(C=C)c1 + [H] (hydrogen atom), 473
C-H: C#CCNS(=O)(=O)c1cc[c]c(C=C)c1 + [H] (hydrogen atom), 470
C-H: [CH]=Cc1cccc(S(=O)(=O)NCC#C)c1 + [H] (hydrogen atom), 464
C-H: C#CCNS(=O)(=O)c1cccc([C]=C)c1 + [H] (hydrogen atom), 433
N-H: C#CC[N]S(=O)(=O)c1cccc(C=C)c1 + [H] (hydrogen atom), 429
C-S: C#CCN[S](=O)=O + C=Cc1c[c]ccc1, 357
C-H: C#C[CH]NS(=O)(=O)c1cccc(C=C)c1 + [H] (hydrogen atom), 352
C-N: C#C[CH2] + C=Cc1cccc(S([NH])(=O)=O)c1, 329
N-S: C#CC[NH] + C=Cc1cccc([S](=O)=O)c1, 311